Deprotonation enthalpies of C#CCOC(=O)NCC(=O)OC (computed, gas phase, 298.15 K, ±2 kJ/mol)

ion formed: atom; deprotonation enthalpy (kJ/mol)
C#CCOC(=O)[N-]CC(=O)OC: N; 1475
C#CCOC(=O)N[CH-]C(=O)OC: C; 1505
[C-]#CCOC(=O)NCC(=O)OC: C; 1527